Calculated enthalpies of homolysis (gas phase, 298.15 K, from a machine-learned potential, ±0.02 eV)

**OCC1CCCC1C(F)(F)F**

| bond | radicals formed | enthalpy of homolysis (eV) |
| --- | --- | --- |
| C-O | [OH] + [CH2]C1CCCC1C(F)(F)F | 4.105 |
| C-C | [CH2]O + FC(F)(F)C1[CH]CCC1 | 3.661 |
| C-C | OCC1[CH]CCC1 + F[C](F)F | 4.305 |
| C-F | OCC1CCCC1[C](F)F + [F] | 5.566 |
| O-H | [O]CC1CCCC1C(F)(F)F + [H] | 4.574 |
| C-H | O[CH]C1CCCC1C(F)(F)F + [H] | 4.145 |
| C-H | OC[C]1CCCC1C(F)(F)F + [H] | 4.204 |
| C-H | OCC1[CH]CCC1C(F)(F)F + [H] | 4.259 |
| C-H | OCC1C[CH]CC1C(F)(F)F + [H] | 4.225 |
| C-H | OCC1CC[CH]C1C(F)(F)F + [H] | 4.242 |
| C-H | OCC1CCC[C]1C(F)(F)F + [H] | 4.217 |

**CC(=O)N=CP(C)C**

| bond | radicals formed | enthalpy of homolysis (eV) |
| --- | --- | --- |
| C-C | [CH3] + CP(C)C=N[C]=O | 3.042 |
| C-N | C[C]=O + CP(C)C=[N] | 3.147 |
| C-P | [CH]=NC(C)=O + C[P]C | 3.179 |
| C-P | C[P]C=NC(C)=O + [CH3] | 3.120 |
| C-H | [CH2]C(=O)N=CP(C)C + [H] | 4.197 |
| C-H | CC(=O)N=[C]P(C)C + [H] | 4.014 |
| C-H | [CH2]P(C)C=NC(C)=O + [H] | 4.240 |

**FCNCCc1ccccc1**

| bond | radicals formed | enthalpy of homolysis (eV) |
| --- | --- | --- |
| C-F | [F] + [CH2]NCCc1ccccc1 | 4.860 |
| C-N | [CH2]F + [NH]CCc1ccccc1 | 4.027 |
| C-N | [NH]CF + [CH2]Cc1ccccc1 | 3.793 |
| C-C | [CH2]NCF + [CH2]c1ccccc1 | 3.163 |
| C-C | [CH2]CNCF + [c]1ccccc1 | 4.497 |
| C-H | F[CH]NCCc1ccccc1 + [H] | 4.309 |
| N-H | FC[N]CCc1ccccc1 + [H] | 4.340 |
| C-H | FCN[CH]Cc1ccccc1 + [H] | 4.066 |
| C-H | FCNC[CH]c1ccccc1 + [H] | 3.881 |
| C-H | FCNCCc1[c]cccc1 + [H] | 4.899 |
| C-H | FCNCCc1c[c]ccc1 + [H] | 4.877 |
| C-H | FCNCCc1cc[c]cc1 + [H] | 4.894 |

**CC(C)(C)c1cocc1CO**

| bond | radicals formed | enthalpy of homolysis (eV) |
| --- | --- | --- |
| C-C | [CH3] + C[C](C)c1cocc1CO | 3.341 |
| C-C | C[C](C)C + OCc1[c]coc1 | 4.617 |
| C-C | CC(C)(C)c1[c]coc1 + [CH2]O | 4.542 |
| C-O | [CH2]c1cocc1C(C)(C)C + [OH] | 3.564 |
| C-H | [CH2]C(C)(C)c1cocc1CO + [H] | 4.434 |
| C-H | CC(C)(C)c1[c]occ1CO + [H] | 5.158 |
| C-H | CC(C)(C)c1co[c]c1CO + [H] | 5.173 |
| C-H | CC(C)(C)c1cocc1[CH]O + [H] | 3.706 |
| O-H | CC(C)(C)c1cocc1C[O] + [H] | 4.598 |

**OC(=COc1ccccc1)CC(F)F**

| bond | radicals formed | enthalpy of homolysis (eV) |
| --- | --- | --- |
| C-O | [OH] + FC(F)C[C]=COc1ccccc1 | 4.914 |
| C-O | [CH]=C(O)CC(F)F + [O]c1ccccc1 | 3.537 |
| C-O | [O]C=C(O)CC(F)F + [c]1ccccc1 | 2.950 |
| C-C | O[C]=COc1ccccc1 + [CH2]C(F)F | 4.747 |
| C-C | [CH2]C(O)=COc1ccccc1 + F[CH]F | 3.543 |
| C-F | OC(=COc1ccccc1)C[CH]F + [F] | 5.282 |
| O-H | [O]C(=COc1ccccc1)CC(F)F + [H] | 3.449 |
| C-H | OC(=[C]Oc1ccccc1)CC(F)F + [H] | 4.873 |
| C-H | OC(=COc1[c]cccc1)CC(F)F + [H] | 4.934 |
| C-H | OC(=COc1c[c]ccc1)CC(F)F + [H] | 4.888 |
| C-H | OC(=COc1cc[c]cc1)CC(F)F + [H] | 4.930 |
| C-H | OC([CH]C(F)F)=COc1ccccc1 + [H] | 3.859 |
| C-H | OC(=COc1ccccc1)C[C](F)F + [H] | 4.447 |

**CN(C)c1nccc(C=O)n1**

| bond | radicals formed | enthalpy of homolysis (eV) |
| --- | --- | --- |
| C-N | [CH3] + C[N]c1nccc(C=O)n1 | 3.619 |
| C-N | C[N]C + O=Cc1ccn[c]n1 | 4.515 |
| C-C | CN(C)c1n[c]ccn1 + [CH]=O | 3.956 |
| C-H | [CH2]N(C)c1nccc(C=O)n1 + [H] | 3.951 |
| C-H | CN(C)c1n[c]cc(C=O)n1 + [H] | 4.603 |
| C-H | CN(C)c1nc[c]c(C=O)n1 + [H] | 5.098 |
| C-H | CN(C)c1nccc([C]=O)n1 + [H] | 4.044 |